Dissociation curves, calculated (isolated molecules, molecules kept rigid in the shapes that they have in contact, zero with the same shapes far apart, ±0.4 kJ/mol)

**O=NCCBr and F, N···H**

distance (Å): energy (kJ/mol)
1.42: -7
1.62: -30
1.82: -34
2.02: -32
2.22: -27
2.52: -20
2.82: -14
3.32: -8
3.82: -4
4.82: -2
5.82: -1
7.82: 0

**NC(=O)C=O and CCO, O···H**

1.54: -19
1.74: -39
1.94: -44
2.14: -42
2.34: -36
2.64: -28
2.94: -20
3.44: -12
3.94: -7
4.94: -3
5.94: -1
7.94: 0

**CC#CC[P@@H]S and C1CO1, P···C**

3.64: -14
3.84: -17
4.04: -18
4.24: -17
4.44: -16
4.74: -13
5.04: -10
5.54: -7
6.04: -4
7.04: -1
8.04: -1
10.04: 0

**C[NH3+] and C#C, H···C**

1.81: -26
2.01: -40
2.21: -43
2.41: -41
2.61: -37
2.91: -30
3.21: -24
3.71: -16
4.21: -11
5.21: -6
6.21: -4
8.21: -2